# Calculated molecules in contact (gas phase, best geometry found, against the relaxed molecules far apart, ±0.1 kcal/mol)

{"pair": "c1cc[nH]c1 with N#N", "energy_gained_on_contact_kcal_per_mol": 1.7, "closest_contact": "C···N 3.32 Å"}
{"pair": "CC=O with CC", "energy_gained_on_contact_kcal_per_mol": 1.7, "closest_contact": "H···H 2.60 Å"}
{"pair": "NCC1C=C1 with CF", "energy_gained_on_contact_kcal_per_mol": 3.2, "closest_contact": "H···F 2.40 Å"}
{"pair": "BCF with Br", "energy_gained_on_contact_kcal_per_mol": 3.6, "closest_contact": "F···H 2.01 Å"}
{"pair": "CC[C@@H](N)O with Fc1ccccc1", "energy_gained_on_contact_kcal_per_mol": 3.7, "closest_contact": "H···C 2.51 Å"}
{"pair": "CCCCO with COC=O", "energy_gained_on_contact_kcal_per_mol": 5.7, "closest_contact": "H···O 1.95 Å"}
{"pair": "FCCN=C=S with c1cnc[nH]1", "energy_gained_on_contact_kcal_per_mol": 8.4, "closest_contact": "H···C 2.61 Å"}
{"pair": "N#CC/C=C/O with CC(C)=O", "energy_gained_on_contact_kcal_per_mol": 10.7, "closest_contact": "H···O 1.88 Å"}